Distorted molecules, computed positions (pm) and forces (nN, ±0.014). Atoms in the order of the SMILES, hydrogens last

O=CCC(Br)Br

Energy above the relaxed shape: 477 zJ

10
positions, forces
O -127.1 -162.2 64.9 2.927 7.364 -10.065
C -100.7 -78.7 -46.1 -14.869 -14.780 8.413
C -9.7 15.5 -49.2 2.720 10.638 -0.876
C 68.2 41.4 66.7 4.375 -3.726 4.872
Br 247.2 110.4 47.2 0.389 1.052 -1.098
Br -31.8 138.5 185.8 -1.515 1.979 2.595
H -180.6 -82.2 -130.1 2.483 -0.550 1.912
H 50.7 -3.2 -122.9 6.708 -3.594 -7.022
H -38.3 105.9 -112.1 -1.140 -0.329 2.425
H 102.1 -55.5 117.5 -2.077 1.946 -1.156

Bond to hydrogen, length, relaxed length, force on H away from its neighbour:
C2–H7 116.0 110.3 -3.079
C3–H8 97.1 109.5 10.194
C3–H9 113.8 109.1 -1.315
C4–H10 114.5 108.1 -2.774

C/C=C/OCCC

Energy above the relaxed shape: 243 zJ

19
positions, forces
C 304.6 146.4 6.0 6.767 -0.295 -9.387
C 172.7 104.6 14.2 -3.392 2.185 0.692
C 145.0 -21.0 7.5 -9.853 -1.032 1.177
O 15.1 -80.8 19.0 2.644 1.683 -0.512
C -91.1 12.6 39.0 1.869 -1.086 -0.438
C -216.7 -68.2 42.4 -1.203 -1.452 3.319
C -248.2 -152.9 -80.7 -4.692 8.964 0.106
H 325.5 211.7 -88.1 -0.966 -1.068 2.241
H 345.7 196.9 80.0 1.983 4.243 6.069
H 382.1 69.2 -12.0 -1.208 -0.494 0.224
H 102.2 185.5 24.5 -0.839 -0.541 0.100
H 205.5 -98.5 -0.6 5.178 -4.688 -0.746
H -92.7 78.6 -47.9 -0.063 0.672 0.185
H -65.3 67.1 132.2 -1.119 -0.050 -0.753
H -295.5 1.4 74.0 -0.368 -0.326 -0.841
H -211.6 -140.0 128.1 0.337 0.935 -0.602
H -252.2 -79.6 -165.2 -0.117 -1.224 0.392
H -344.3 -198.3 -73.3 -0.852 -0.772 0.198
H -175.3 -215.3 -98.2 5.900 -5.654 -1.421

Bond to hydrogen, length, relaxed length, force on H away from its neighbour:
C1–H8 116.4 109.1 -2.584
C1–H9 98.6 109.0 7.557
C1–H10 110.9 109.0 -0.537
C2–H11 107.8 108.1 0.152
C3–H12 98.7 108.2 6.920
C5–H13 109.1 109.5 0.260
C5–H14 111.0 109.4 -0.917
C6–H15 109.8 109.2 -0.185
C6–H16 111.9 109.0 -1.045
C7–H17 111.9 109.0 -1.093
C7–H18 106.5 108.8 1.111
C7–H19 97.5 108.8 8.281

Nc1ccc([C@H]2CC[C@@H]2OC(F)(F)F)cc1

Energy above the relaxed shape: 56 zJ

28
positions, forces
N -421.9 -87.8 -199.9 0.044 -0.029 0.012
C -298.6 -77.7 -134.6 -0.073 0.028 -0.033
C -215.6 -188.9 -121.4 0.027 -0.081 0.000
C -95.9 -179.6 -51.4 0.027 0.025 0.015
C -55.9 -60.0 7.7 -0.081 0.016 -0.049
C 71.8 -50.0 85.0 -0.204 0.347 0.452
C 192.7 -140.6 50.8 -0.003 0.201 0.001
C 285.4 -21.8 85.9 -0.021 0.157 0.061
C 164.5 69.3 61.4 0.561 1.175 0.150
O 146.6 187.3 149.3 -5.656 -9.998 1.234
C 212.6 288.7 127.5 3.761 5.621 -1.309
F 344.6 266.4 132.5 1.198 0.421 -0.134
F 182.4 379.1 219.2 0.212 1.153 0.434
F 187.8 341.7 7.1 0.236 0.903 -0.942
C -139.8 50.8 -5.6 0.002 -0.010 -0.018
C -259.2 42.6 -75.7 0.048 0.031 0.045
H -426.1 -161.2 -268.6 -0.006 0.004 -0.001
H -455.7 -0.9 -237.5 0.000 0.009 0.000
H -244.9 -283.1 -166.0 0.010 0.033 0.009
H -32.9 -267.2 -43.0 -0.001 0.001 -0.002
H 53.2 -55.8 192.6 -0.012 -0.078 0.018
H 195.5 -163.6 -55.6 -0.009 0.005 -0.012
H 204.6 -232.2 108.0 -0.024 0.045 0.010
H 311.6 -21.6 191.5 -0.009 -0.025 -0.005
H 374.2 -5.2 25.7 -0.021 0.033 0.023
H 158.6 105.0 -41.4 -0.002 -0.011 0.035
H -111.2 145.0 39.4 0.001 0.021 0.004
H -322.7 129.8 -84.6 -0.002 -0.002 -0.002

Bond to hydrogen, length, relaxed length, force on H away from its neighbour:
N1–H17 100.6 100.6 -0.002
N1–H18 100.5 100.5 0.008
C3–H19 108.3 108.3 -0.035
C4–H20 108.2 108.2 -0.002
C6–H21 109.3 109.3 0.024
C7–H22 108.9 108.9 0.010
C7–H23 108.6 108.6 -0.035
C8–H24 108.8 108.8 -0.007
C8–H25 108.6 108.6 -0.025
C9–H26 109.0 109.0 -0.037
C15–H27 108.2 108.2 0.020
C16–H28 108.2 108.2 0.000

CC#CCC(=O)O[C@H](C)CCOC

Energy above the relaxed shape: 266 zJ

29
positions, forces
C -29.6 414.8 -288.4 1.168 -0.408 3.676
C -5.0 274.2 -249.7 1.814 -4.060 1.121
C 27.1 159.0 -214.6 -2.675 6.214 -2.422
C 46.6 19.5 -186.1 2.081 0.988 3.030
C 90.5 3.3 -35.7 -2.103 0.779 -3.911
O 98.7 94.6 39.1 0.760 1.904 2.159
O 105.1 -122.2 -8.4 1.435 -3.971 -2.571
C 131.5 -168.0 121.7 -5.030 3.645 2.267
C 223.6 -277.4 127.7 0.439 -6.969 -1.560
C -9.8 -198.9 182.1 2.896 -6.984 -3.585
C -105.6 -93.6 184.2 -7.103 4.672 0.742
O -162.4 -69.3 50.9 1.939 -0.287 0.862
C -236.1 49.3 42.6 -0.325 0.881 8.960
H -29.5 431.9 -391.2 -0.058 0.076 -2.702
H -121.4 448.5 -245.3 -1.433 0.060 0.011
H 42.6 483.8 -241.9 0.230 -0.814 -0.409
H -37.5 -41.5 -204.7 -1.789 -0.890 -0.011
H 124.3 -16.2 -248.9 1.422 -0.911 -0.758
H 173.3 -82.7 170.2 0.362 1.030 1.436
H 246.7 -313.4 231.3 -0.857 0.694 -1.392
H 180.6 -368.9 64.3 1.525 2.760 2.295
H 317.0 -251.4 83.3 1.133 0.293 -0.619
H 9.4 -244.5 277.0 -0.306 0.104 1.427
H -54.6 -290.5 118.2 1.523 3.134 1.896
H -65.0 3.4 222.1 -0.285 -1.052 -0.355
H -201.9 -118.2 248.3 3.210 0.455 -1.244
H -327.7 44.2 113.2 1.698 -0.174 -1.396
H -183.8 143.1 80.0 -0.075 -1.845 -1.226
H -272.7 59.7 -49.9 -1.596 0.681 -5.720

Bond to hydrogen, length, relaxed length, force on H away from its neighbour:
C1–H14 104.2 108.9 2.678
C1–H15 106.9 108.7 1.254
C1–H16 110.2 109.0 -0.532
C4–H17 105.5 109.2 1.942
C4–H18 106.1 109.0 1.797
C8–H19 106.7 108.9 1.619
C9–H20 112.1 108.8 -1.686
C9–H21 119.3 108.9 -3.885
C9–H22 106.6 108.9 1.322
C10–H23 107.0 109.3 1.166
C10–H24 120.3 109.3 -3.959
C11–H25 111.8 109.6 -1.137
C11–H26 118.3 109.6 -3.383
C13–H27 115.8 109.5 -2.187
C13–H28 113.7 109.3 -1.959
C13–H29 100.0 108.7 5.945